**Conformers, calculated (isolated molecules, atoms numbered as in the SMILES, hydrogens last, ±0.1 kcal/mol)**

C=Cc1ccc2cccc(C(F)(F)F)c2c1:

conformer: shape | ΔE (kcal/mol)
1: C1-C2-C3-C4 0°; C9-C10-C11-F12 0° | 0.00
2: C1-C2-C3-C4 159°; C9-C10-C11-F12 -120° | 0.74

C#CC/C=C/C(C)C:

1: C2-C3-C4-C5 0°; C4-C5-C6-C7 119° | 0.00
2: C2-C3-C4-C5 1°; C4-C5-C6-C7 -122° | 0.31
3: C2-C3-C4-C5 -122°; C4-C5-C6-C7 121° | 0.45
4: C2-C3-C4-C5 -122°; C4-C5-C6-C7 2° | 0.72
5: C2-C3-C4-C5 -123°; C4-C5-C6-C7 -2° | 0.73

C=C(OC)c1ccnc(NCNC(C)=O)c1[N+](=O)[O-]:

1: C1-C2-O3-C4 -10°; C1-C2-C5-C6 -48°; N8-C9-N10-C11 8°; C9-N10-C11-N12 67°; N10-C11-N12-C13 77°; hydrogen bond N10-H···O19 2.00 Å | 0.00
2: C1-C2-O3-C4 -10°; C1-C2-C5-C6 -49°; N8-C9-N10-C11 5°; C9-N10-C11-N12 67°; N10-C11-N12-C13 79°; hydrogen bond N10-H···O18 1.99 Å | 0.00
3: C1-C2-O3-C4 -2°; C1-C2-C5-C6 -120°; N8-C9-N10-C11 -8°; C9-N10-C11-N12 -67°; N10-C11-N12-C13 -77°; hydrogen bond N10-H···O18 2.04 Å | 1.77
4: C1-C2-O3-C4 -3°; C1-C2-C5-C6 -117°; N8-C9-N10-C11 -9°; C9-N10-C11-N12 -67°; N10-C11-N12-C13 -74°; hydrogen bond N10-H···O18 2.04 Å | 1.79
5: C1-C2-O3-C4 -10°; C1-C2-C5-C6 -47°; N8-C9-N10-C11 -6°; C9-N10-C11-N12 -175°; N10-C11-N12-C13 88°; hydrogen bond N10-H···O18 2.01 Å | 4.96

CN(C)/C=N/OC(=O)C[Si](C)(C)C:

1: C1-N2-C4-N5 -8°; C4-N5-O6-C7 -166°; N5-O6-C7-O8 5°; O6-C7-C9-Si10 98°; C7-C9-Si10-C11 68° | 0.00
2: C1-N2-C4-N5 -152°; C4-N5-O6-C7 169°; N5-O6-C7-O8 -4°; O6-C7-C9-Si10 -97°; C7-C9-Si10-C11 174° | 0.04
3: C1-N2-C4-N5 -7°; C4-N5-O6-C7 -177°; N5-O6-C7-O8 -1°; O6-C7-C9-Si10 -98°; C7-C9-Si10-C11 173° | 0.05
4: C1-N2-C4-N5 152°; C4-N5-O6-C7 173°; N5-O6-C7-O8 1°; O6-C7-C9-Si10 96°; C7-C9-Si10-C11 -54° | 0.05
5: C1-N2-C4-N5 -7°; C4-N5-O6-C7 177°; N5-O6-C7-O8 179°; O6-C7-C9-Si10 -92°; C7-C9-Si10-C11 -69° | 0.20

CSC[C@H](C)c1cccc(C#Cc2nc[nH]n2)c1S(N)(=O)=O:

1: C1-S2-C3-C4 59°; S2-C3-C4-C5 178°; C3-C4-C6-C7 39°; C10-C18-S19-N20 -57°; C18-S19-N20-H37 -123°; hydrogen bond N20-H···N14 2.27 Å | 0.00
2: C1-S2-C3-C4 -91°; S2-C3-C4-C5 -174°; C3-C4-C6-C7 74°; C10-C18-S19-N20 -65°; C18-S19-N20-H37 114°; hydrogen bond N20-H···N14 2.24 Å | 0.18
3: C1-S2-C3-C4 95°; S2-C3-C4-C5 -61°; C3-C4-C6-C7 90°; C10-C18-S19-N20 -54°; C18-S19-N20-H37 108°; hydrogen bond N20-H···N14 2.26 Å | 1.35
4: C1-S2-C3-C4 169°; S2-C3-C4-C5 -179°; C3-C4-C6-C7 30°; C10-C18-S19-N20 -59°; C18-S19-N20-H37 105° | 1.83
5: C1-S2-C3-C4 -173°; S2-C3-C4-C5 68°; C3-C4-C6-C7 93°; C10-C18-S19-N20 -54°; C18-S19-N20-H37 -124° | 1.94

CC/C=C(/c1ccc(N)cc1)C1CC1:

1: C1-C2-C3-C4 120°; C3-C4-C5-C6 -146°; C7-C8-N9-H23 27°; C3-C4-C12-C13 -65° | 0.00
2: C1-C2-C3-C4 108°; C3-C4-C5-C6 144°; C7-C8-N9-H23 -27°; C3-C4-C12-C13 69° | 0.28
3: C1-C2-C3-C4 -112°; C3-C4-C5-C6 36°; C7-C8-N9-H23 155°; C3-C4-C12-C13 -141° | 0.29
4: C1-C2-C3-C4 141°; C3-C4-C5-C6 31°; C7-C8-N9-H23 -157°; C3-C4-C12-C13 31° | 1.39